Geometry and vibrations of O=C(O)C/C=C\C=C\C(F)(F)F, C7H7F3O2 (computed, gas phase, Å, at the energy minimum):

19
C7H7F3O2
O 2.51 -0.98 -2.81
C 1.89 0.03 -2.59
O 1.64 0.95 -3.54
C 1.32 0.46 -1.26
C 1.44 -0.62 -0.23
C 0.56 -0.86 0.76
C -0.67 -0.11 0.99
C -1.50 -0.40 2.00
C -2.75 0.36 2.25
F -3.83 -0.44 2.19
F -2.75 0.92 3.46
F -2.95 1.34 1.36
H 2.05 0.62 -4.35
H 1.89 1.35 -0.96
H 0.30 0.79 -1.42
H 2.32 -1.24 -0.30
H 0.77 -1.67 1.44
H -0.92 0.70 0.33
H -1.30 -1.20 2.70

Frequencies (harmonic, cm-1): 16, 27, 43, 73, 112, 148, 190, 218, 321, 356, 406, 446, 474, 516, 538, 582, 616, 651, 669, 695, 747, 866, 880, 909, 955, 985, 1017, 1023, 1126, 1161, 1175, 1188, 1230, 1273, 1295, 1304, 1329, 1345, 1404, 1450, 1458, 1676, 1722, 1823, 3036, 3113, 3166, 3192, 3195, 3198, 3772
Zero-point energy: 354 kJ/mol
Entropy at 298.15 K (vibrations below 60 cm^-1 counted as 60): 462.3 J/(mol K)
Rotational constants (GHz): 2.350, 0.284, 0.269